Conformers (computed, isolated molecules, atoms numbered as in the SMILES, hydrogens last, ±0.1 kcal/mol):

C=C[C@@H]([SiH3])C[C@H](C#CC)C=C

conformer  shape                                                                        relative energy (kcal/mol)
1          C1-C2-C3-Si4 106°; C2-C3-C5-C6 64°; C3-C5-C6-C7 -173°; C5-C6-C10-C11 -113°   0.00
2          C1-C2-C3-Si4 106°; C2-C3-C5-C6 57°; C3-C5-C6-C7 -176°; C5-C6-C10-C11 115°    0.52
3          C1-C2-C3-Si4 -111°; C2-C3-C5-C6 174°; C3-C5-C6-C7 -57°; C5-C6-C10-C11 123°   0.53
4          C1-C2-C3-Si4 -103°; C2-C3-C5-C6 66°; C3-C5-C6-C7 -174°; C5-C6-C10-C11 -113°  0.54
5          C1-C2-C3-Si4 107°; C2-C3-C5-C6 65°; C3-C5-C6-C7 -166°; C5-C6-C10-C11 11°     1.73

C=C[C@@H]([SiH3])C[C@@H](C=C)B(O)O

conformer  shape                                                                                       relative energy (kcal/mol)
1          C1-C2-C3-Si4 109°; C2-C3-C5-C6 62°; C3-C5-C6-C7 62°; C5-C6-C7-C8 -134°; C5-C6-B9-O10 28°    0.00
2          C1-C2-C3-Si4 112°; C2-C3-C5-C6 61°; C3-C5-C6-C7 163°; C5-C6-C7-C8 16°; C5-C6-B9-O10 -37°    2.88
3          C1-C2-C3-Si4 111°; C2-C3-C5-C6 68°; C3-C5-C6-C7 172°; C5-C6-C7-C8 -124°; C5-C6-B9-O10 135°  4.81
4          C1-C2-C3-Si4 104°; C2-C3-C5-C6 -177°; C3-C5-C6-C7 84°; C5-C6-C7-C8 24°; C5-C6-B9-O10 156°   4.95

C=C[C@@H]([SiH3])C[C@H](C=C)B(O)O

conformer  shape                                                                                        relative energy (kcal/mol)
1          C1-C2-C3-Si4 111°; C2-C3-C5-C6 56°; C3-C5-C6-C7 53°; C5-C6-C7-C8 129°; C5-C6-B9-O10 -34°     0.00
2          C1-C2-C3-Si4 108°; C2-C3-C5-C6 60°; C3-C5-C6-C7 -174°; C5-C6-C7-C8 -11°; C5-C6-B9-O10 -153°  1.41
3          C1-C2-C3-Si4 113°; C2-C3-C5-C6 62°; C3-C5-C6-C7 57°; C5-C6-C7-C8 105°; C5-C6-B9-O10 138°     2.89
4          C1-C2-C3-Si4 104°; C2-C3-C5-C6 172°; C3-C5-C6-C7 -163°; C5-C6-C7-C8 129°; C5-C6-B9-O10 38°   4.00

C=C[C@@H]([SiH3])C[C@@H](C=C)C(=O)OC

conformer  shape                                                                                          relative energy (kcal/mol)
1          C1-C2-C3-Si4 106°; C2-C3-C5-C6 63°; C3-C5-C6-C7 65°; C5-C6-C7-C8 -116°; C5-C6-C9-O10 -55°      0.00
2          C1-C2-C3-Si4 108°; C2-C3-C5-C6 65°; C3-C5-C6-C7 170°; C5-C6-C7-C8 -120°; C5-C6-C9-O10 -48°     0.15
3          C1-C2-C3-Si4 106°; C2-C3-C5-C6 62°; C3-C5-C6-C7 65°; C5-C6-C7-C8 -117°; C5-C6-C9-O10 105°      0.32
4          C1-C2-C3-Si4 109°; C2-C3-C5-C6 63°; C3-C5-C6-C7 163°; C5-C6-C7-C8 107°; C5-C6-C9-O10 -42°      0.80
5          C1-C2-C3-Si4 -110°; C2-C3-C5-C6 171°; C3-C5-C6-C7 -178°; C5-C6-C7-C8 -121°; C5-C6-C9-O10 113°  1.34

C=C[C@@H]([SiH3])C[C@@H](C=C)C(C)=O

conformer  shape                                                                                          relative energy (kcal/mol)
1          C1-C2-C3-Si4 107°; C2-C3-C5-C6 63°; C3-C5-C6-C7 66°; C5-C6-C7-C8 -121°; C5-C6-C9-C10 156°      0.00
2          C1-C2-C3-Si4 110°; C2-C3-C5-C6 60°; C3-C5-C6-C7 163°; C5-C6-C7-C8 -124°; C5-C6-C9-C10 145°     0.03
3          C1-C2-C3-Si4 108°; C2-C3-C5-C6 -177°; C3-C5-C6-C7 -178°; C5-C6-C7-C8 -123°; C5-C6-C9-C10 152°  1.03
4          C1-C2-C3-Si4 110°; C2-C3-C5-C6 60°; C3-C5-C6-C7 160°; C5-C6-C7-C8 17°; C5-C6-C9-C10 149°       1.59
5          C1-C2-C3-Si4 108°; C2-C3-C5-C6 62°; C3-C5-C6-C7 66°; C5-C6-C7-C8 29°; C5-C6-C9-C10 166°        1.87

C=C[C@@H]([SiH3])C[C@@H](C=C)C(C)C

conformer  shape                                                                                        relative energy (kcal/mol)
1          C1-C2-C3-Si4 106°; C2-C3-C5-C6 64°; C3-C5-C6-C7 67°; C5-C6-C7-C8 -119°; C5-C6-C9-C10 -64°    0.00
2          C1-C2-C3-Si4 100°; C2-C3-C5-C6 67°; C3-C5-C6-C7 -74°; C5-C6-C7-C8 -105°; C5-C6-C9-C10 53°    1.72
3          C1-C2-C3-Si4 107°; C2-C3-C5-C6 -179°; C3-C5-C6-C7 179°; C5-C6-C7-C8 8°; C5-C6-C9-C10 177°    2.16
4          C1-C2-C3-Si4 106°; C2-C3-C5-C6 61°; C3-C5-C6-C7 56°; C5-C6-C7-C8 64°; C5-C6-C9-C10 53°       2.37
5          C1-C2-C3-Si4 107°; C2-C3-C5-C6 166°; C3-C5-C6-C7 137°; C5-C6-C7-C8 -116°; C5-C6-C9-C10 178°  2.93